Calculated reaction energies (gas phase, 298.15 K, ±0.6 to 1.2 kcal/mol)

| reaction | type | reaction enthalpy (kcal/mol) |
| --- | --- | --- |
| C[Si](C)(C)COC(=O)OCC(F)(F)F + ClCl (chlorine) = C[Si](C)(C)COC(=O)OC(Cl)C(F)(F)F + Cl (hydrogen chloride) | chlorination of a saturated carbon | -25.8 |
| C[Si](C)(C)COC(=O)OCC(F)(F)F + O (water) = C[Si](C)(C)CO + O=C(O)OCC(F)(F)F | hydrolysis of the C(=O)-O bond | 6.0 |
| CC(C)CC=CCCl + ClCl (chlorine) = CC(C)CC=CC(Cl)Cl + Cl (hydrogen chloride) | chlorination of a saturated carbon | -26.9 |
| CC(C)CC=CCCl + Cl (hydrogen chloride) = CC(C)CC(Cl)CCCl | addition of hydrogen chloride to the C=C bond | -16.6 |
| CN(CCCO)c1cc2c(cc1B(O)O)C(CCO)CO2 + ClCl (chlorine) = CN(CCCO)c1cc2c(c(Cl)c1B(O)O)C(CCO)CO2 + Cl (hydrogen chloride) | chlorination of the aromatic ring | -24.6 |
| CN(CCCO)c1cc2c(cc1B(O)O)C(CCO)CO2 + O[N+](=O)[O-] (nitric acid) = CN(CCCO)c1cc2c(c([N+](=O)[O-])c1B(O)O)C(CCO)CO2 + O (water) | nitration of the aromatic ring with nitric acid | -24.6 |
| COCN=CCN(C)C + ClCl (chlorine) = COCN=CCN(C)CCl + Cl (hydrogen chloride) | chlorination of a saturated carbon | -34.3 |
| COCN=CCN(C)C + ClCl (chlorine) = COCN=CC(Cl)N(C)C + Cl (hydrogen chloride) | chlorination of a saturated carbon | -34.0 |